Cube of single atoms of C and N, C9N10, computed:

Start (Å):
N (0.00, 0.06, -0.09); C (1.28, -0.04, 0.04); N (2.56, 0.11, -0.01); C (2.74, 1.08, -0.09); N (2.76, 2.42, 0.07); C (1.66, 2.65, 0.12); N (0.37, 2.65, -0.22); C (0.03, 1.78, -0.01); N (0.02, -0.04, 1.89); C (1.89, -0.01, 2.70); N (2.74, 0.41, 2.69); C (2.52, 1.70, 2.76); N (2.46, 2.72, 2.66); C (1.18, 2.66, 2.69); N (-0.04, 2.57, 2.61); C (0.01, 1.28, 2.73); N (2.66, 0.07, 1.36); C (2.68, 2.81, 1.29); N (-0.05, 2.74, 1.25)

Relaxed: C5N5, C3N4 and CN
Energy released: 7534 kJ/mol, ±2%

Heated to 2200 K, 1.5 ps at each temperature: C3N4, 2 C2N2 and 2 CN

Fish of single atoms of Br and K, K7Br7:

Start (Å):
K (6.36, 1.45, 0.04); Br (3.36, 2.98, 0.03); K (0.48, 4.44, -0.06); Br (-1.96, 2.84, -0.03); K (-4.42, 0.65, -0.05); Br (-6.94, -1.47, -0.07); K (-9.26, -3.20, -0.01); Br (-9.12, 0.02, -0.08); K (-9.32, 3.28, 0.03); Br (-6.93, 1.40, 0.01); K (-2.03, -3.01, 0.07); Br (0.44, -4.35, 0.02); K (3.35, -2.87, 0.00); Br (6.34, -1.53, -0.07)

Relaxed: K7Br7
Energy released: 8.2 eV, ±2%

Wheel of single atoms of H, O and Si, Si10H4O12:

Start (Å):
Si (4.22, -0.06, -0.09); Si (3.78, 1.33, -0.04); Si (2.98, 2.65, 0.01); O (2.14, 3.59, -0.01); O (0.67, 4.10, -0.01); Si (-0.65, 4.15, -0.07); O (-3.04, 2.56, -0.01); O (-3.74, 1.45, 0.07); Si (-4.13, -0.04, 0.03); O (-3.80, -1.43, 0.03); Si (-3.10, -2.67, 0.01); H (-2.07, -3.67, 0.03); O (-0.67, -4.06, -0.02); H (0.69, -4.06, -0.01); O (2.11, -3.71, -0.06); O (3.24, -2.65, -0.05); Si (3.81, -1.44, -0.05); O (-2.77, -0.09, 0.00); H (-1.36, 0.03, -0.05); O (-0.01, -0.09, -0.01); Si (1.37, 0.02, 0.06); O (2.81, -0.07, -0.02); Si (0.04, -2.87, 0.03); Si (-0.06, -1.52, -0.04); O (0.07, 1.47, -0.09); H (0.01, 2.87, -0.02)

Relaxed: Si10H4O12
Energy released: 2646 kcal/mol, ±2%

Relaxed positions (Å):
Si 5.79 0.80 -0.36
Si 3.81 1.73 -0.48
Si 2.01 3.15 -0.99
O 1.81 4.00 -2.23
O 1.44 3.65 0.48
Si 0.17 4.22 1.30
O -1.02 3.21 0.46
O -2.21 3.42 1.04
Si -4.40 0.01 0.67
O -3.95 -1.55 0.34
Si -2.59 -2.34 -0.10
H -1.24 -5.65 -1.26
O -1.10 -5.61 -0.32
H -0.46 -5.29 2.09
O -0.75 -4.40 1.89
O 3.71 -2.12 0.55
Si 4.13 -0.70 0.20
O -3.02 0.79 0.23
H -2.99 1.74 0.42
O 0.60 -1.02 -1.05
Si 1.01 0.24 -0.17
O 2.63 0.37 0.09
Si -1.16 -4.12 0.34
Si -0.57 -2.19 -0.78
O 0.86 1.63 -1.15
H 0.04 1.84 -1.60

Heated to 2200 K, 1.5 ps at each temperature: Si9H4O11 and SiO

Wheel of single atoms of N, N26:

Start (Å):
N 4.13 1.49 0.06
N 3.32 2.82 0.01
N 2.30 3.87 -0.01
N 0.88 4.36 0.07
N -0.76 4.37 0.00
N -2.26 3.99 -0.03
N -3.34 2.88 0.03
N -4.19 1.62 0.05
N -4.59 0.00 0.04
N -4.03 -1.46 0.08
N -3.35 -2.79 0.04
N -2.24 -3.79 -0.01
N -0.69 -4.22 0.05
N 0.76 -4.35 -0.02
N 2.25 -3.95 0.06
N 3.32 -2.78 -0.02
N 4.02 -1.47 -0.01
N -2.97 -0.03 -0.00
N -1.49 0.10 -0.00
N -0.00 -0.02 -0.00
N 1.54 -0.05 0.03
N 3.10 0.03 0.09
N -0.07 -2.92 -0.02
N -0.02 -1.39 -0.07
N 0.09 1.45 -0.13
N -0.08 3.11 0.01

Relaxed: 3 N3, 8 N2 (nitrogen) and N
Energy released: 1680 kcal/mol, ±2%